# Conformers (computed, isolated molecules, atoms numbered as in the SMILES, hydrogens last, ±0.004 eV)

## C=C[C@@H](CS)C(=O)O

conformer,shape,relative energy (eV)
1,C1-C2-C3-C4 119°; C2-C3-C4-S5 -178°; C3-C4-S5-H15 -75°; C2-C3-C6-O7 -89°; C3-C6-O8-H16 -177°,0.000
2,C1-C2-C3-C4 -7°; C2-C3-C4-S5 -172°; C3-C4-S5-H15 -74°; C2-C3-C6-O7 -108°; C3-C6-O8-H16 -178°,0.016
3,C1-C2-C3-C4 116°; C2-C3-C4-S5 179°; C3-C4-S5-H15 66°; C2-C3-C6-O7 -69°; C3-C6-O8-H16 -179°,0.028
4,C1-C2-C3-C4 121°; C2-C3-C4-S5 -180°; C3-C4-S5-H15 -74°; C2-C3-C6-O7 103°; C3-C6-O8-H16 177°,0.057
5,C1-C2-C3-C4 110°; C2-C3-C4-S5 56°; C3-C4-S5-H15 57°; C2-C3-C6-O7 -30°; C3-C6-O8-H16 177°,0.081

## C=C[C@@H](Cc1ccc(Cl)cc1)C(=O)O

conformer,shape,relative energy (eV)
1,C1-C2-C3-C4 118°; C2-C3-C4-C5 -177°; C3-C4-C5-C6 82°; C2-C3-C12-O13 -72°; C3-C12-O14-H25 -179°,0.000
2,C1-C2-C3-C4 -8°; C2-C3-C4-C5 -170°; C3-C4-C5-C6 -99°; C2-C3-C12-O13 -100°; C3-C12-O14-H25 -177°,0.026
3,C1-C2-C3-C4 105°; C2-C3-C4-C5 -68°; C3-C4-C5-C6 95°; C2-C3-C12-O13 -35°; C3-C12-O14-H25 177°,0.034
4,C1-C2-C3-C4 121°; C2-C3-C4-C5 180°; C3-C4-C5-C6 79°; C2-C3-C12-O13 114°; C3-C12-O14-H25 179°,0.044
5,C1-C2-C3-C4 109°; C2-C3-C4-C5 61°; C3-C4-C5-C6 89°; C2-C3-C12-O13 -174°; C3-C12-O14-H25 179°,0.054

## C=C[C@@H](Cc1ccncc1)C(=O)O

conformer,shape,relative energy (eV)
1,C1-C2-C3-C4 119°; C2-C3-C4-C5 -177°; C3-C4-C5-C6 82°; C2-C3-C11-O12 -74°; C3-C11-O13-H24 -179°,0.000
2,C1-C2-C3-C4 -7°; C2-C3-C4-C5 -171°; C3-C4-C5-C6 -98°; C2-C3-C11-O12 -100°; C3-C11-O13-H24 -177°,0.024
3,C1-C2-C3-C4 105°; C2-C3-C4-C5 -67°; C3-C4-C5-C6 100°; C2-C3-C11-O12 -33°; C3-C11-O13-H24 177°,0.033
4,C1-C2-C3-C4 117°; C2-C3-C4-C5 -67°; C3-C4-C5-C6 -79°; C2-C3-C11-O12 124°; C3-C11-O13-H24 -180°,0.046
5,C1-C2-C3-C4 108°; C2-C3-C4-C5 60°; C3-C4-C5-C6 89°; C2-C3-C11-O12 -170°; C3-C11-O13-H24 179°,0.055

## C=CC[C@@H](C#N)C(=O)O

conformer,shape,relative energy (eV)
1,C1-C2-C3-C4 115°; C2-C3-C4-C5 60°; C3-C4-C7-O8 -2°; C4-C7-O9-H16 179°,0.000
2,C1-C2-C3-C4 -112°; C2-C3-C4-C5 173°; C3-C4-C7-O8 -15°; C4-C7-O9-H16 178°,0.000
3,C1-C2-C3-C4 -115°; C2-C3-C4-C5 -64°; C3-C4-C7-O8 -119°; C4-C7-O9-H16 -179°,0.007
4,C1-C2-C3-C4 116°; C2-C3-C4-C5 180°; C3-C4-C7-O8 117°; C4-C7-O9-H16 179°,0.009
5,C1-C2-C3-C4 111°; C2-C3-C4-C5 -65°; C3-C4-C7-O8 -118°; C4-C7-O9-H16 -180°,0.038

## C=CC[C@@H](C(=O)O)c1ccc(C)cc1

conformer,shape,relative energy (eV)
1,C1-C2-C3-C4 116°; C2-C3-C4-C5 63°; C3-C4-C5-O6 30°; C4-C5-O7-H21 -177°; C3-C4-C8-C9 -64°,0.000
2,C1-C2-C3-C4 -119°; C2-C3-C4-C5 178°; C3-C4-C5-O6 31°; C4-C5-O7-H21 -177°; C3-C4-C8-C9 115°,0.005
3,C1-C2-C3-C4 -108°; C2-C3-C4-C5 67°; C3-C4-C5-O6 40°; C4-C5-O7-H21 -177°; C3-C4-C8-C9 -62°,0.005
4,C1-C2-C3-C4 115°; C2-C3-C4-C5 175°; C3-C4-C5-O6 30°; C4-C5-O7-H21 -176°; C3-C4-C8-C9 115°,0.020
5,C1-C2-C3-C4 -114°; C2-C3-C4-C5 60°; C3-C4-C5-O6 -130°; C4-C5-O7-H21 179°; C3-C4-C8-C9 128°,0.049

## C=CC[C@@H](C(=O)O)c1ccncc1

conformer,shape,relative energy (eV)
1,C1-C2-C3-C4 114°; C2-C3-C4-C5 64°; C3-C4-C5-O6 31°; C4-C5-O7-H20 -177°; C3-C4-C8-C9 -66°,0.000
2,C1-C2-C3-C4 -109°; C2-C3-C4-C5 67°; C3-C4-C5-O6 42°; C4-C5-O7-H20 -178°; C3-C4-C8-C9 111°,0.001
3,C1-C2-C3-C4 -118°; C2-C3-C4-C5 179°; C3-C4-C5-O6 34°; C4-C5-O7-H20 -177°; C3-C4-C8-C9 115°,0.008
4,C1-C2-C3-C4 115°; C2-C3-C4-C5 176°; C3-C4-C5-O6 32°; C4-C5-O7-H20 -177°; C3-C4-C8-C9 -64°,0.016
5,C1-C2-C3-C4 5°; C2-C3-C4-C5 63°; C3-C4-C5-O6 -136°; C4-C5-O7-H20 179°; C3-C4-C8-C9 -58°,0.056